Computed bond lengths and angles (gas phase, atoms numbered as in the SMILES, hydrogens last)

C[S@](=O)C(O)(O)CC1CCC1:

| bond | length (Å) |
| --- | --- |
| C1-S2 | 1.792 |
| S2=O3 | 1.502 |
| S2-C4 | 1.879 |
| C4-O5 | 1.396 |
| C4-O6 | 1.379 |
| C4-C7 | 1.508 |
| C7-C8 | 1.515 |
| C8-C9 | 1.546 |
| C9-C10 | 1.544 |
| C10-C11 | 1.544 |
| C11-C8 | 1.545 |
| C1-H12 | 1.089 |
| C1-H13 | 1.088 |
| C1-H14 | 1.087 |
| O5-H15 | 0.964 |
| O6-H16 | 0.977 |
| C7-H17 | 1.091 |
| C7-H18 | 1.093 |
| C8-H19 | 1.094 |
| C9-H20 | 1.089 |
| C9-H21 | 1.087 |
| C10-H22 | 1.089 |
| C10-H23 | 1.087 |
| C11-H24 | 1.088 |
| C11-H25 | 1.091 |

| angle | value (degrees) |
| --- | --- |
| C1-S2-O3 | 105.9 |
| C1-S2-C4 | 98.8 |
| O3-S2-C4 | 98.9 |
| S2-C4-O5 | 104.1 |
| S2-C4-O6 | 105.1 |
| S2-C4-C7 | 114.8 |
| O5-C4-O6 | 112.7 |
| O5-C4-C7 | 109.1 |
| O6-C4-C7 | 110.9 |
| C4-C7-C8 | 114.6 |
| C7-C8-C9 | 120.1 |
| C7-C8-C11 | 117.6 |
| C9-C8-C11 | 88.0 |
| C8-C9-C10 | 88.3 |

C[S@](=O)C(O)(O)CCO:

| bond | length (Å) |
| --- | --- |
| C1-S2 | 1.789 |
| S2=O3 | 1.500 |
| S2-C4 | 1.891 |
| C4-O5 | 1.380 |
| C4-O6 | 1.390 |
| C4-C7 | 1.519 |
| C7-C8 | 1.530 |
| C8-O9 | 1.425 |
| C1-H10 | 1.088 |
| C1-H11 | 1.087 |
| C1-H12 | 1.087 |
| O5-H13 | 0.976 |
| O6-H14 | 0.962 |
| C7-H15 | 1.091 |
| C7-H16 | 1.090 |
| C8-H17 | 1.088 |
| C8-H18 | 1.090 |
| O9-H19 | 0.974 |

| angle | value (degrees) |
| --- | --- |
| C1-S2-O3 | 105.3 |
| C1-S2-C4 | 96.3 |
| O3-S2-C4 | 106.3 |
| S2-C4-O5 | 109.6 |
| S2-C4-O6 | 106.2 |
| S2-C4-C7 | 109.4 |
| O5-C4-O6 | 109.1 |
| O5-C4-C7 | 112.7 |
| O6-C4-C7 | 109.6 |
| C4-C7-C8 | 114.5 |
| C7-C8-O9 | 112.4 |